Conformers (calculated, isolated molecules, atoms numbered as in the SMILES, hydrogens last, from a machine-learned potential, ±0.4 kJ/mol):

NCON[C@H]1Cc2c1cc([N+](=O)[O-])nc2/C=N\O

| conformer | shape | ΔE (kJ/mol) |
| --- | --- | --- |
| 1 | H19-N1-C2-O3 -65°; N1-C2-O3-N4 67°; C2-O3-N4-C5 -138°; O3-N4-C5-C6 -40°; C9-C10-N11-O12 -4° | 0.0 |
| 2 | H19-N1-C2-O3 58°; N1-C2-O3-N4 68°; C2-O3-N4-C5 119°; O3-N4-C5-C6 64°; C9-C10-N11-O12 178° | 2.2 |
| 3 | H19-N1-C2-O3 -60°; N1-C2-O3-N4 -67°; C2-O3-N4-C5 142°; O3-N4-C5-C6 -176°; C9-C10-N11-O12 -8° | 2.2 |
| 4 | H19-N1-C2-O3 61°; N1-C2-O3-N4 177°; C2-O3-N4-C5 -124°; O3-N4-C5-C6 -42°; C9-C10-N11-O12 -177° | 3.5 |
| 5 | H19-N1-C2-O3 61°; N1-C2-O3-N4 178°; C2-O3-N4-C5 -122°; O3-N4-C5-C6 -162°; C9-C10-N11-O12 177° | 5.4 |

c1nc(NCc2ccc3occc3n2)c[nH]1

| conformer | shape | ΔE (kJ/mol) |
| --- | --- | --- |
| 1 | N2-C3-N4-C5 -162°; C3-N4-C5-C6 -77°; N4-C5-C6-C7 -28° | 0.0 |
| 2 | N2-C3-N4-C5 -164°; C3-N4-C5-C6 -76°; N4-C5-C6-C7 -38° | 0.1 |
| 3 | N2-C3-N4-C5 -38°; C3-N4-C5-C6 -66°; N4-C5-C6-C7 106° | 3.5 |
| 4 | N2-C3-N4-C5 163°; C3-N4-C5-C6 -56°; N4-C5-C6-C7 -45° | 4.2 |
| 5 | N2-C3-N4-C5 -163°; C3-N4-C5-C6 168°; N4-C5-C6-C7 149° | 4.6 |

c1nc(COc2nn[nH]n2)nc2c1CCC2

| conformer | shape | ΔE (kJ/mol) |
| --- | --- | --- |
| 1 | N2-C3-C4-O5 -178°; C3-C4-O5-C6 -73°; C4-O5-C6-N7 -8° | 0.0 |
| 2 | N2-C3-C4-O5 -1°; C3-C4-O5-C6 -72°; C4-O5-C6-N7 -9° | 0.3 |
| 3 | N2-C3-C4-O5 -90°; C3-C4-O5-C6 180°; C4-O5-C6-N7 1° | 5.8 |
| 4 | N2-C3-C4-O5 -92°; C3-C4-O5-C6 180°; C4-O5-C6-N7 1° | 5.9 |

NCc1cc(CCO)n[nH]1

| conformer | shape | ΔE (kJ/mol) |
| --- | --- | --- |
| 1 | H11-N1-C2-C3 -74°; N1-C2-C3-C4 154°; C4-C5-C6-C7 -136°; C5-C6-C7-O8 -68°; C6-C7-O8-H20 52°; hydrogen bond O8-H···N9 2.04 Å | 0.0 |
| 2 | H11-N1-C2-C3 -168°; N1-C2-C3-C4 -153°; C4-C5-C6-C7 -84°; C5-C6-C7-O8 62°; C6-C7-O8-H20 -59° | 6.7 |
| 3 | H11-N1-C2-C3 -168°; N1-C2-C3-C4 -153°; C4-C5-C6-C7 121°; C5-C6-C7-O8 -60°; C6-C7-O8-H20 61° | 8.3 |
| 4 | H11-N1-C2-C3 57°; N1-C2-C3-C4 -90°; C4-C5-C6-C7 -140°; C5-C6-C7-O8 -67°; C6-C7-O8-H20 54°; hydrogen bond O8-H···N9 2.04 Å | 9.4 |
| 5 | H11-N1-C2-C3 59°; N1-C2-C3-C4 90°; C4-C5-C6-C7 -144°; C5-C6-C7-O8 -67°; C6-C7-O8-H20 55°; hydrogen bond O8-H···N9 2.05 Å | 9.4 |

COc1c(C(C)(C)C)nc(NC(F)(F)F)c2[nH]c(F)nc12

| conformer | shape | ΔE (kJ/mol) |
| --- | --- | --- |
| 1 | C1-O2-C3-C4 -137°; C3-C4-C5-C6 -61°; N9-C10-N11-C12 121°; C10-N11-C12-F13 -45° | 0.0 |
| 2 | C1-O2-C3-C4 148°; C3-C4-C5-C6 -180°; N9-C10-N11-C12 -116°; C10-N11-C12-F13 -71° | 0.3 |
| 3 | C1-O2-C3-C4 -130°; C3-C4-C5-C6 60°; N9-C10-N11-C12 -123°; C10-N11-C12-F13 44° | 0.7 |
| 4 | C1-O2-C3-C4 142°; C3-C4-C5-C6 62°; N9-C10-N11-C12 119°; C10-N11-C12-F13 -166° | 0.9 |
| 5 | C1-O2-C3-C4 121°; C3-C4-C5-C6 -8°; N9-C10-N11-C12 -122°; C10-N11-C12-F13 -75° | 9.7 |

COc1ccc(CSC(=O)CF)cc1

| conformer | shape | ΔE (kJ/mol) |
| --- | --- | --- |
| 1 | C1-O2-C3-C4 -178°; C5-C6-C7-S8 -75°; C6-C7-S8-C9 -83°; C7-S8-C9-O10 -3°; S8-C9-C11-F12 3° | 0.0 |
| 2 | C1-O2-C3-C4 1°; C5-C6-C7-S8 -92°; C6-C7-S8-C9 -180°; C7-S8-C9-O10 0°; S8-C9-C11-F12 0° | 2.7 |
| 3 | C1-O2-C3-C4 179°; C5-C6-C7-S8 88°; C6-C7-S8-C9 -179°; C7-S8-C9-O10 0°; S8-C9-C11-F12 179° | 11.5 |
| 4 | C1-O2-C3-C4 2°; C5-C6-C7-S8 -87°; C6-C7-S8-C9 178°; C7-S8-C9-O10 5°; S8-C9-C11-F12 -165° | 11.7 |